Enthalpies of isomers, computed (gas phase, 298.15 K)

C5H10F2NP (±0.4 kcal/mol):

| isomer | relative enthalpy (kcal/mol) |
| --- | --- |
| CP(C)CC(=N)C(F)F | 0.0 |
| CP(C)/C=N/CC(F)F | 6.3 |
| CP(C)[N@]1C[C@H]1C(F)F | 12.3 |
| CP(C)[C@H]1C[N@]1C(F)F | 17.0 |

C6H7NO3 (±0.5 kcal/mol):

| isomer | relative enthalpy (kcal/mol) |
| --- | --- |
| CC(=O)[C@H]1CC(=O)NC1=O | 0.0 |
| CCc1cnc(C(=O)O)o1 | 20.0 |
| CC(=O)c1coc(CO)n1 | 36.2 |
| CC(=O)CC(=O)[C@H](O)C#N | 39.6 |
| N#CCC(=O)C[C@H](O)C=O | 41.5 |
| CO[C@H]1C[C@H](C#N)OC1=O | 43.8 |
| N#CCOC(=O)/C=C/CO | 47.8 |
| COC(=O)CO/C=C\C#N | 50.9 |
| N#CC(=O)/C=C/[C@H](O)CO | 56.9 |
| O=CCC(=O)/N=C/[C@H]1CO1 | 72.2 |
| O=C=C(CC1CC1)[N+](=O)[O-] | 127.9 |
| CC#CC[C@H](C=O)[N+](=O)[O-] | 130.8 |

C4H3F3N2 (±0.4 kcal/mol):

| isomer | relative enthalpy (kcal/mol) |
| --- | --- |
| FC(F)(F)c1c[nH]cn1 | 0.0 |
| FC(F)(F)c1cnc[nH]1 | 1.8 |
| FC(F)(F)c1cc[nH]n1 | 12.4 |
| FC(F)(F)c1ccn[nH]1 | 13.8 |

C5H9BrN2O (±0.19 kcal/mol):

| isomer | relative enthalpy (kcal/mol) |
| --- | --- |
| CC(=O)NC/C=N/CBr | 0.0 |
| CC(=O)NC/C=N\CBr | 4.4 |

C10H13NO (±0.2 kcal/mol):

| isomer | relative enthalpy (kcal/mol) |
| --- | --- |
| C=CCC(=C)CO/C=C\CC#N | 0.0 |
| C=CCC(=C)CO/C=C/CC#N | 0.1 |

C10H16S (±0.2 kcal/mol):

| isomer | relative enthalpy (kcal/mol) |
| --- | --- |
| CC#C[C@@H]1CC[C@@H](SC)CC1 | 0.0 |
| CC#C[C@@H]1CC[C@H](SC)CC1 | 0.8 |

C19H29N3O (±0.3 kcal/mol):

| isomer | relative enthalpy (kcal/mol) |
| --- | --- |
| C=CC[C@H](C)C(=C)c1cnn(CC(=O)[C@H]2CCC[C@@H](C)[C@@H]2C)n1 | 0.0 |
| C=CC[C@H](C)C(=C)c1cnn(CC(=O)[C@H]2CCC[C@H](C)[C@@H]2C)n1 | 0.7 |
| C=CC[C@H](C)C(=C)c1cnn(CC(=O)[C@H]2CCC[C@H](C)[C@H]2C)n1 | 1.0 |
| C=CC[C@H](C)C(=C)c1cnn(CC(=O)[C@H]2CCC[C@@H](C)[C@H]2C)n1 | 1.4 |

C5H8O3S (±0.19 kcal/mol):

| isomer | relative enthalpy (kcal/mol) |
| --- | --- |
| CC(=O)/C=C(\O)[S@](C)=O | 0.0 |
| CC(=O)/C=C(/O)[S@](C)=O | 0.5 |